# Conformers of O=C(CCCl)C(=O)CCc1ccccc1 (computed, gas phase, atoms numbered as in the SMILES, hydrogens last, machine-learned potential, ±0.004 eV)

conformer	shape	energy above the lowest (eV)
1	O1-C2-C3-C4 15°; C2-C3-C4-Cl5 175°; O1-C2-C6-O7 157°; C2-C6-C8-C9 -92°; C6-C8-C9-C10 56°	0.000
2	O1-C2-C3-C4 6°; C2-C3-C4-Cl5 176°; O1-C2-C6-O7 140°; C2-C6-C8-C9 -42°; C6-C8-C9-C10 -37°	0.020
3	O1-C2-C3-C4 -16°; C2-C3-C4-Cl5 -73°; O1-C2-C6-O7 158°; C2-C6-C8-C9 -101°; C6-C8-C9-C10 54°	0.031
4	O1-C2-C3-C4 0°; C2-C3-C4-Cl5 180°; O1-C2-C6-O7 180°; C2-C6-C8-C9 180°; C6-C8-C9-C10 -180°	0.052
5	O1-C2-C3-C4 18°; C2-C3-C4-Cl5 71°; O1-C2-C6-O7 172°; C2-C6-C8-C9 180°; C6-C8-C9-C10 179°	0.057